Computed isomers (isolated molecules, 298.15 K)

**C6H13NOS (±0.4 kcal/mol)**

| isomer | enthalpy above the lowest of these (kcal/mol) |
| --- | --- |
| CS[C@@H]1CCC[C@H](O)N1 | 0.0 |
| OC[C@@H]1CCC[C@@H](S)N1 | 3.9 |
| CC(=O)CCSCCN | 5.4 |
| OCN1CCC(S)CC1 | 7.2 |
| CO[C@@H]1CCC[C@@H](S)N1 | 8.9 |
| CSN1CCC(O)CC1 | 14.3 |
| CC(=O)CSCN(C)C | 15.4 |
| COC1CCN(S)CC1 | 23.7 |

**C9H5F3N6OS (±0.9 kcal/mol)**

| isomer | enthalpy above the lowest of these (kcal/mol) |
| --- | --- |
| FC(F)(F)c1c(OCc2nnns2)ccc2[nH]nnc12 | 0.0 |
| Nc1c(C#Cc2cnns2)cnnc1N(O)C(F)(F)F | 46.1 |

**C5H8O2 (±0.3 kcal/mol)**

| isomer | enthalpy above the lowest of these (kcal/mol) |
| --- | --- |
| acetylacetone (CC(=O)CC(C)=O) | 0.0 |
| C#C[C@@](C)(O)OC | 49.6 |
| COC[C@@H]1CC1=O | 54.0 |

**C6H9NOS (±0.19 kcal/mol)**

| isomer | enthalpy above the lowest of these (kcal/mol) |
| --- | --- |
| C[C@@]1(S)COC[C@@H]1C#N | 0.0 |
| C[C@@]1(S)COC[C@H]1C#N | 0.2 |

**C14H20O2 (±0.3 kcal/mol)**

| isomer | enthalpy above the lowest of these (kcal/mol) |
| --- | --- |
| C#C[C@@]1(C(=O)OC)C[C@@H]2CC[C@H](C(C)C)[C@@H]21 | 0.0 |
| C#C[C@@]1(C(=O)OC)C[C@@H]2CC[C@@H](C(C)C)[C@@H]21 | 0.2 |
| C#C[C@@]1(C(=O)OC)C[C@@H]2CC[C@H](C(C)C)[C@H]21 | 17.9 |
| C#C[C@@]1(C(=O)OC)C[C@H]2CC[C@@H](C(C)C)[C@@H]21 | 18.2 |

**C8H13F (±0.4 kcal/mol)**

| isomer | enthalpy above the lowest of these (kcal/mol) |
| --- | --- |
| CC(C)C1=CCC[C@@H]1F | 0.0 |
| CC(C)(C)[C@@H]1C=C(F)C1 | 23.1 |

**C10H12OS (±0.5 kcal/mol)**

| isomer | enthalpy above the lowest of these (kcal/mol) |
| --- | --- |
| OCCc1ccc2c(c1)CCS2 | 0.0 |
| O[C@@H](S)/C=C/Cc1ccccc1 | 17.5 |
| COc1cccc(/C=C\SC)c1 | 24.9 |

**C9H10O2S (±0.2 kcal/mol)**

| isomer | enthalpy above the lowest of these (kcal/mol) |
| --- | --- |
| COC(=O)/C=C(\C)c1cccs1 | 0.0 |
| COC(=O)/C=C(/C)c1cccs1 | 3.7 |